## Calculated reaction thermochemistry (isolated molecules, 298.15 K, ±3 kJ/mol)

| reaction | type | reaction enthalpy (kJ/mol) |
| --- | --- | --- |
| NCC1COC(N)C1 + ClCl (chlorine) ⇌ NCC1COC(N)C1Cl + Cl (hydrogen chloride) | chlorination of a saturated carbon | -124 |
| NCC1COC(N)C1 + ClCl (chlorine) ⇌ NC1CC(C(N)Cl)CO1 + Cl (hydrogen chloride) | chlorination of a saturated carbon | -147 |
| NCC1COC(N)C1 + C (methane) ⇌ CC1COC(N)C1 + CN (methylamine) | exchange of groups with methane | 23 |
| NCC1COC(O)C1 + ClCl (chlorine) ⇌ NCC1CC(O)OC1Cl + Cl (hydrogen chloride) | chlorination of a saturated carbon | -153 |
| NCC1COC(O)C1 + ClCl (chlorine) ⇌ NCC1COC(O)(Cl)C1 + Cl (hydrogen chloride) | chlorination of a saturated carbon | -146 |
| NCC1COC(O)C1 ⇌ NCC1C=COC1 + O (water) | loss of water | 64 |
| NCC1COC(O)C1 + C (methane) ⇌ CC1COC(O)C1 + CN (methylamine) | exchange of groups with methane | 20 |
| NCC1COC(S)C1 + C (methane) ⇌ CC1COC(S)C1 + CN (methylamine) | exchange of groups with methane | 21 |
| NCC1COC(S)C1 + ClCl (chlorine) ⇌ NCC1CC(S)OC1Cl + Cl (hydrogen chloride) | chlorination of a saturated carbon | -138 |
| NCC1COC(S)C1 + ClCl (chlorine) ⇌ NC(Cl)C1COC(S)C1 + Cl (hydrogen chloride) | chlorination of a saturated carbon | -151 |